## Reaction enthalpies from bond strengths (computed, isolated molecules, 298.15 K, bond dissociation enthalpies in kcal/mol, machine-learned potential, ±0.5 kcal/mol)

CS(=O)(=O)c1cnoc1 + N → NS(=O)(=O)c1cnoc1 + C; broken S-C in CS(=O)(=O)c1cnoc1 73.5, N-H in N 107.2; formed S-N in NS(=O)(=O)c1cnoc1 78.7, C-H in C 104.7; ΔH 180.7 - 183.4 = -2.7 kcal/mol